Bond dissociation enthalpy by substituent (calculated, isolated molecules, 298.15 K, ±0.5 kcal/mol)

{"substituent": "trimethylsilyl", "molecule": "CC(=O)NC(F)C[Si](C)(C)C", "product": "CC(=O)N[CH]C[Si](C)(C)C + [F]", "bond_dissociation_enthalpy_kcal_per_mol": 111.0}
{"substituent": "H", "molecule": "CC(=O)NC(C)F", "product": "C[CH]NC(C)=O + [F]", "bond_dissociation_enthalpy_kcal_per_mol": 112.0}
{"substituent": "4-chlorophenyl", "molecule": "CC(=O)NC(F)Cc1ccc(Cl)cc1", "product": "CC(=O)N[CH]Cc1ccc(Cl)cc1 + [F]", "bond_dissociation_enthalpy_kcal_per_mol": 112.0}
{"substituent": "methoxy", "molecule": "COCC(F)NC(C)=O", "product": "COC[CH]NC(C)=O + [F]", "bond_dissociation_enthalpy_kcal_per_mol": 110.8}
{"substituent": "4-nitrophenyl", "molecule": "CC(=O)NC(F)Cc1ccc([N+](=O)[O-])cc1", "product": "CC(=O)N[CH]Cc1ccc([N+](=O)[O-])cc1 + [F]", "bond_dissociation_enthalpy_kcal_per_mol": 111.7}
{"substituent": "trifluoromethyl", "molecule": "CC(=O)NC(F)CC(F)(F)F", "product": "CC(=O)N[CH]CC(F)(F)F + [F]", "bond_dissociation_enthalpy_kcal_per_mol": 108.7}
{"substituent": "hydroxymethyl", "molecule": "CC(=O)NC(F)CCO", "product": "CC(=O)N[CH]CCO + [F]", "bond_dissociation_enthalpy_kcal_per_mol": 111.4}
{"substituent": "dihydroxyboryl", "molecule": "CC(=O)NC(F)CB(O)O", "product": "CC(=O)N[CH]CB(O)O + [F]", "bond_dissociation_enthalpy_kcal_per_mol": 114.4}
{"substituent": "2-hydroxyethyl", "molecule": "CC(=O)NC(F)CCCO", "product": "CC(=O)N[CH]CCCO + [F]", "bond_dissociation_enthalpy_kcal_per_mol": 111.3}
{"substituent": "methoxycarbonyl", "molecule": "COC(=O)CC(F)NC(C)=O", "product": "COC(=O)C[CH]NC(C)=O + [F]", "bond_dissociation_enthalpy_kcal_per_mol": 111.1}

{"substituent": "4-nitrophenyl", "molecule": "NC(C(=O)NCC1CC1)c1ccc([N+](=O)[O-])cc1", "product": "NC(C(=O)[N]CC1CC1)c1ccc([N+](=O)[O-])cc1 + [H]", "bond_dissociation_enthalpy_kcal_per_mol": 106.8}
{"substituent": "cyclopropyl", "molecule": "NC(C(=O)NCC1CC1)C1CC1", "product": "NC(C(=O)[N]CC1CC1)C1CC1 + [H]", "bond_dissociation_enthalpy_kcal_per_mol": 108.7}
{"substituent": "hydroxymethyl", "molecule": "NC(CO)C(=O)NCC1CC1", "product": "NC(CO)C(=O)[N]CC1CC1 + [H]", "bond_dissociation_enthalpy_kcal_per_mol": 110.5}
{"substituent": "methoxycarbonyl", "molecule": "COC(=O)C(N)C(=O)NCC1CC1", "product": "COC(=O)C(N)C(=O)[N]CC1CC1 + [H]", "bond_dissociation_enthalpy_kcal_per_mol": 111.4}
{"substituent": "acetyl", "molecule": "CC(=O)C(N)C(=O)NCC1CC1", "product": "CC(=O)C(N)C(=O)[N]CC1CC1 + [H]", "bond_dissociation_enthalpy_kcal_per_mol": 112.2}
{"substituent": "chloro", "molecule": "NC(Cl)C(=O)NCC1CC1", "product": "NC(Cl)C(=O)[N]CC1CC1 + [H]", "bond_dissociation_enthalpy_kcal_per_mol": 108.2}
{"substituent": "vinyl", "molecule": "C=CC(N)C(=O)NCC1CC1", "product": "C=CC(N)C(=O)[N]CC1CC1 + [H]", "bond_dissociation_enthalpy_kcal_per_mol": 109.9}
{"substituent": "isopropyl", "molecule": "CC(C)C(N)C(=O)NCC1CC1", "product": "CC(C)C(N)C(=O)[N]CC1CC1 + [H]", "bond_dissociation_enthalpy_kcal_per_mol": 108.5}
{"substituent": "tert-butyl", "molecule": "CC(C)(C)C(N)C(=O)NCC1CC1", "product": "CC(C)(C)C(N)C(=O)[N]CC1CC1 + [H]", "bond_dissociation_enthalpy_kcal_per_mol": 108.7}
{"substituent": "ethyl", "molecule": "CCC(N)C(=O)NCC1CC1", "product": "CCC(N)C(=O)[N]CC1CC1 + [H]", "bond_dissociation_enthalpy_kcal_per_mol": 109.8}
{"substituent": "cyano", "molecule": "N#CC(N)C(=O)NCC1CC1", "product": "N#CC(N)C(=O)[N]CC1CC1 + [H]", "bond_dissociation_enthalpy_kcal_per_mol": 110.2}
{"substituent": "mercapto", "molecule": "NC(S)C(=O)NCC1CC1", "product": "NC(S)C(=O)[N]CC1CC1 + [H]", "bond_dissociation_enthalpy_kcal_per_mol": 110.1}
{"substituent": "methylthio", "molecule": "CSC(N)C(=O)NCC1CC1", "product": "CSC(N)C(=O)[N]CC1CC1 + [H]", "bond_dissociation_enthalpy_kcal_per_mol": 107.7}
{"substituent": "acetamido", "molecule": "CC(=O)NC(N)C(=O)NCC1CC1", "product": "CC(=O)NC(N)C(=O)[N]CC1CC1 + [H]", "bond_dissociation_enthalpy_kcal_per_mol": 111.7}
{"substituent": "phenyl", "molecule": "NC(C(=O)NCC1CC1)c1ccccc1", "product": "NC(C(=O)[N]CC1CC1)c1ccccc1 + [H]", "bond_dissociation_enthalpy_kcal_per_mol": 108.1}
{"substituent": "amino", "molecule": "NC(N)C(=O)NCC1CC1", "product": "NC(N)C(=O)[N]CC1CC1 + [H]", "bond_dissociation_enthalpy_kcal_per_mol": 110.9}
{"substituent": "bromo", "molecule": "NC(Br)C(=O)NCC1CC1", "product": "NC(Br)C(=O)[N]CC1CC1 + [H]", "bond_dissociation_enthalpy_kcal_per_mol": 108.0}
{"substituent": "4-methoxyphenyl", "molecule": "COc1ccc(C(N)C(=O)NCC2CC2)cc1", "product": "COc1ccc(C(N)C(=O)[N]CC2CC2)cc1 + [H]", "bond_dissociation_enthalpy_kcal_per_mol": 108.4}
{"substituent": "ethynyl", "molecule": "C#CC(N)C(=O)NCC1CC1", "product": "C#CC(N)C(=O)[N]CC1CC1 + [H]", "bond_dissociation_enthalpy_kcal_per_mol": 108.9}
{"substituent": "carbamoyl", "molecule": "NC(=O)C(N)C(=O)NCC1CC1", "product": "NC(=O)C(N)C(=O)[N]CC1CC1 + [H]", "bond_dissociation_enthalpy_kcal_per_mol": 113.8}

{"substituent": "methyl", "molecule": "CCCP(C)C", "product": "CC[CH]P(C)C + [H]", "bond_dissociation_enthalpy_kcal_per_mol": 95.7}
{"substituent": "methoxy", "molecule": "COCCP(C)C", "product": "COC[CH]P(C)C + [H]", "bond_dissociation_enthalpy_kcal_per_mol": 96.4}
{"substituent": "2-hydroxyethyl", "molecule": "CP(C)CCCCO", "product": "CP(C)[CH]CCCO + [H]", "bond_dissociation_enthalpy_kcal_per_mol": 95.4}
{"substituent": "4-nitrophenyl", "molecule": "CP(C)CCc1ccc([N+](=O)[O-])cc1", "product": "CP(C)[CH]Cc1ccc([N+](=O)[O-])cc1 + [H]", "bond_dissociation_enthalpy_kcal_per_mol": 95.9}
{"substituent": "formyl", "molecule": "CP(C)CCC=O", "product": "CP(C)[CH]CC=O + [H]", "bond_dissociation_enthalpy_kcal_per_mol": 95.7}
{"substituent": "H", "molecule": "CCP(C)C", "product": "C[CH]P(C)C + [H]", "bond_dissociation_enthalpy_kcal_per_mol": 95.4}
{"substituent": "amino", "molecule": "CP(C)CCN", "product": "CP(C)[CH]CN + [H]", "bond_dissociation_enthalpy_kcal_per_mol": 95.6}
{"substituent": "isopropenyl", "molecule": "C=C(C)CCP(C)C", "product": "C=C(C)C[CH]P(C)C + [H]", "bond_dissociation_enthalpy_kcal_per_mol": 95.4}
{"substituent": "difluoromethyl", "molecule": "CP(C)CCC(F)F", "product": "CP(C)[CH]CC(F)F + [H]", "bond_dissociation_enthalpy_kcal_per_mol": 95.3}
{"substituent": "methylsulfinyl", "molecule": "CP(C)CCS(C)=O", "product": "CP(C)[CH]CS(C)=O + [H]", "bond_dissociation_enthalpy_kcal_per_mol": 93.8}